**Conformers (calculated, gas phase, atoms numbered as in the SMILES, hydrogens last, ±0.4 kJ/mol)**

**COC(=O)[C@@H]1CN[C@@H]2CCC[C@@]2(C)C1**

conformer: shape | ΔE (kJ/mol)
1: C1-O2-C3-O4 2°; O2-C3-C5-C6 167°; C3 on C5 axial; C9 on C8 equatorial; C11 on C12 equatorial; C13 on C12 axial | 0.00
2: C1-O2-C3-O4 -2°; O2-C3-C5-C6 -19°; C3 on C5 axial; C9 on C8 equatorial; C11 on C12 equatorial; C13 on C12 axial | 1.10
3: C1-O2-C3-O4 -1°; O2-C3-C5-C6 -91° | 19.93

**COC(=O)[C@@H]1CN[C@@H]2CCC[C@]2(C)C1**

1: C1-O2-C3-O4 -1°; O2-C3-C5-C6 -77°; C3 on C5 equatorial; C9 on C8 axial; C11 on C12 equatorial; C13 on C12 axial | 0.00
2: C1-O2-C3-O4 1°; O2-C3-C5-C6 -165°; C3 on C5 equatorial; C9 on C8 axial; C11 on C12 equatorial; C13 on C12 axial | 0.27
3: C1-O2-C3-O4 1°; O2-C3-C5-C6 -161°; C3 on C5 equatorial; C9 on C8 axial; C11 on C12 equatorial; C13 on C12 axial | 0.91
4: C1-O2-C3-O4 1°; O2-C3-C5-C6 67°; C3 on C5 equatorial; C9 on C8 axial; C11 on C12 equatorial; C13 on C12 axial | 2.78
5: C1-O2-C3-O4 0°; O2-C3-C5-C6 -10°; C3 on C5 equatorial; C9 on C8 axial; C11 on C12 equatorial; C13 on C12 axial | 5.25

**COC(=O)[C@@H]1CN[C@H]2CCC[C@@]2(C)C1**

1: C1-O2-C3-O4 1°; O2-C3-C5-C6 -164°; C3 on C5 equatorial; C9 on C8 equatorial; C11 on C12 axial; C13 on C12 equatorial | 0.00
2: C1-O2-C3-O4 0°; O2-C3-C5-C6 -58°; C3 on C5 equatorial; C9 on C8 equatorial; C11 on C12 axial; C13 on C12 equatorial | 1.05
3: C1-O2-C3-O4 0°; O2-C3-C5-C6 48°; C3 on C5 equatorial; C9 on C8 equatorial; C11 on C12 axial; C13 on C12 equatorial | 3.96
4: C1-O2-C3-O4 -1°; O2-C3-C5-C6 -83°; C3 on C5 equatorial; C9 on C8 equatorial; C11 on C12 axial; C13 on C12 equatorial | 4.83
5: C1-O2-C3-O4 0°; O2-C3-C5-C6 63°; C3 on C5 equatorial; C9 on C8 equatorial; C11 on C12 axial; C13 on C12 equatorial | 7.82